Enthalpies of isomers (computed, gas phase, 298.15 K, ±0.3 kcal/mol)

C7H13ClS2:

isomer	relative enthalpy (kcal/mol)
CS[C@@H]1CC[C@H](Cl)C[C@H]1S	0.0
CS[C@@H]1C[C@@H](S)CC[C@H]1Cl	0.2

C7H10O6S:

isomer	relative enthalpy (kcal/mol)
COC(=O)/C=C/C(=O)OCS(C)(=O)=O	0.0
COC(=O)/C=C\C(=O)OCS(C)(=O)=O	3.1